Bonds broken and formed, computed (gas phase, 298.15 K, bond dissociation enthalpies in kJ/mol, from a machine-learned potential, ±2 kJ/mol):

c1nnnc2cocc12 + CCl -> C + Clc1occ2nnncc12
Broken: H-C in c1nnnc2cocc12 502.6, C-Cl in CCl 349.7
Formed: H-C in C 438.0, C-Cl in Clc1occ2nnncc12 420.4
ΔH = 852.3 - 858.4 = -6.1 kJ/mol